**Bonds broken and formed, computed (gas phase, 298.15 K, bond dissociation enthalpies in kcal/mol, ±0.6 kcal/mol)**

COc1ccc(C2CC(=O)NC2=O)cc1 + C -> COc1ccc(C2C(=O)NC(=O)C2C)cc1 + [H][H]
Broken: C-H in COc1ccc(C2CC(=O)NC2=O)cc1 94.7, C-H in C 104.7
Formed: C-C in COc1ccc(C2C(=O)NC(=O)C2C)cc1 85.2, H-H in [H][H] 104.1
ΔH = 199.4 - 189.3 = 10.1 kcal/mol

CS(=O)(=O)C1C(=O)NC(=O)C1c1ccncc1 + Cl -> CS(=O)(=O)C1C(=O)NC(=O)C1(Cl)c1ccncc1 + [H][H]
Broken: C-H in CS(=O)(=O)C1C(=O)NC(=O)C1c1ccncc1 84.5, Cl-H in Cl 103.0
Formed: C-Cl in CS(=O)(=O)C1C(=O)NC(=O)C1(Cl)c1ccncc1 59.2, H-H in [H][H] 104.1
ΔH = 187.5 - 163.3 = 24.2 kcal/mol

CS(=O)C1C(=O)NC(=O)C1C(F)F + OO -> CS(=O)C1C(=O)NC(=O)C1O + OC(F)F
Broken: C-C in CS(=O)C1C(=O)NC(=O)C1C(F)F 88.9, O-O in OO 50.1
Formed: C-O in CS(=O)C1C(=O)NC(=O)C1O 89.0, C-O in OC(F)F 111.9
ΔH = 139.0 - 200.9 = -61.9 kcal/mol

CSC1C(=O)NC(=O)C1Cl + N -> CSC1C(=O)NC(=O)C1N + Cl
Broken: C-Cl in CSC1C(=O)NC(=O)C1Cl 74.3, N-H in N 107.2
Formed: C-N in CSC1C(=O)NC(=O)C1N 81.0, Cl-H in Cl 103.0
ΔH = 181.5 - 184.0 = -2.5 kcal/mol

CSC1C(=O)NC(=O)C1O + C -> CSC1C(=O)NC(=O)C1C + O
Broken: C-O in CSC1C(=O)NC(=O)C1O 87.7, C-H in C 104.7
Formed: C-C in CSC1C(=O)NC(=O)C1C 85.2, O-H in O 118.6
ΔH = 192.4 - 203.8 = -11.4 kcal/mol

CSC1CC(=O)NC1=O + CCl -> CSC + O=C1CC(Cl)C(=O)N1
Broken: S-C in CSC1CC(=O)NC1=O 66.7, C-Cl in CCl 83.6
Formed: S-C in CSC 72.8, C-Cl in O=C1CC(Cl)C(=O)N1 74.1
ΔH = 150.3 - 146.9 = 3.4 kcal/mol